**Conformers (calculated, gas phase, atoms numbered as in the SMILES, hydrogens last, machine-learned potential, ±0.1 kcal/mol)**

C#C[C@H]1COCO[C@@H]1Cc1cncc(C(C)(C)C)c1:

conformer: shape | energy above the lowest (kcal/mol)
1: O7-C8-C9-C10 -68°; C8-C9-C10-C11 -106°; C13-C14-C15-C16 -1°; C2 on C3 equatorial; C9 on C8 equatorial | 0.00
2: O7-C8-C9-C10 -69°; C8-C9-C10-C11 -106°; C13-C14-C15-C16 -119°; C2 on C3 equatorial; C9 on C8 equatorial | 0.01
3: O7-C8-C9-C10 -67°; C8-C9-C10-C11 84°; C13-C14-C15-C16 -3°; C2 on C3 equatorial; C9 on C8 equatorial | 0.16
4: O7-C8-C9-C10 67°; C8-C9-C10-C11 -86°; C13-C14-C15-C16 -119°; C2 on C3 equatorial; C9 on C8 equatorial | 0.80
5: O7-C8-C9-C10 175°; C8-C9-C10-C11 -70°; C13-C14-C15-C16 -124°; C2 on C3 equatorial; C9 on C8 equatorial | 1.92

C(=C/C1CCCCCC1)/c1cc2c(cn1)CCCCC2:

1: C1-C2-C3-C4 -147°; C2-C1-C10-C11 172° | 0.00
2: C1-C2-C3-C4 -127°; C2-C1-C10-C11 -37° | 0.99
3: C1-C2-C3-C4 -109°; C2-C1-C10-C11 41° | 1.08
4: C1-C2-C3-C4 -106°; C2-C1-C10-C11 40° | 1.09
5: C1-C2-C3-C4 -149°; C2-C1-C10-C11 171° | 1.19